**Bonds broken and formed, computed (isolated molecules, 298.15 K, bond dissociation enthalpies in kJ/mol, machine-learned potential, ±3 kJ/mol)**

CC(=O)Nc1oc(C(F)(F)F)cc1S(C)(=O)=O + chlorine (ClCl) -> hydrogen chloride (Cl) + CC(=O)Nc1oc(C(F)(F)F)cc1S(=O)(=O)CCl; broken H-C in CC(=O)Nc1oc(C(F)(F)F)cc1S(C)(=O)=O 435.3, Cl-Cl in chlorine (ClCl) 242.0; formed H-Cl in hydrogen chloride (Cl) 431.1, C-Cl in CC(=O)Nc1oc(C(F)(F)F)cc1S(=O)(=O)CCl 344.8; ΔH 677.3 - 775.9 = -98.6 kJ/mol

CC(=O)Nc1oc(C=O)cc1Br + hydrogen ([H][H]) -> hydrogen bromide (Br) + CC(=O)Nc1ccc(C=O)o1; broken Br-C in CC(=O)Nc1oc(C=O)cc1Br 356.6, H-H in hydrogen ([H][H]) 435.4; formed Br-H in hydrogen bromide (Br) 364.7, C-H in CC(=O)Nc1ccc(C=O)o1 509.9; ΔH 792.0 - 874.6 = -82.6 kJ/mol